## Reaction thermochemistry (computed, isolated molecules, 298.15 K, ±0.03 eV)

reaction	type	heat of reaction (eV)	ΔG (eV)
CC#N + COC(=O)Cc1ccccc1 ⇌ N#CCOC(=O)Cc1ccccc1 + C	reverse of the exchange of groups with methane	0.112	0.173
CC=CC(Br)C=O ⇌ CC=C=CC=O + Br	reverse of the addition of hydrogen bromide to the C=C bond	0.996	0.538
N#CC1COC(Cl)(C(=O)O)C1 + Cl ⇌ N#CC1COC(C(=O)O)C1 + ClCl	reverse of the chlorination of a saturated carbon	1.260	1.242
C=CC(O)OC=CC(N)=O + Cl ⇌ C=CC(Cl)OC=CC(N)=O + O	reverse of the exchange of chlorine for hydroxyl	0.041	0.013
CN(C)C1CCCC1C(O)Cl + Cl ⇌ CN(C)C1CCCC1CO + ClCl	reverse of the chlorination of a saturated carbon	1.588	1.530
C=Cc1ncnn1C#N ⇌ C#Cc1ncnn1C#N + [H][H]	reverse of the hydrogenation of the C#C bond to C=C	2.042	1.655
Cc1nc(C(=O)O)cs1 + O ⇌ Cc1nc(C=O)cs1 + OO	reverse of the oxidation of the C(=O)-H group with hydrogen peroxide	3.773	3.702
ClCc1cccc(C2OC2Cl)c1 + Cl ⇌ ClCc1cccc(C2CO2)c1 + ClCl	reverse of the chlorination of a saturated carbon	1.333	1.305
O=CNC(=O)NCS + [H][H] ⇌ O=C(NCO)NCS	reverse of the loss of hydrogen from the alcohol	-0.280	0.085
CC(O)(O)COC(=O)NCCO ⇌ CC(=O)COC(=O)NCCO + O	reverse of the hydration of the carbonyl group	0.343	-0.189
CC(C)(C)c1nc2ccc(S(C)(=O)=O)c(Cl)c2[nH]1 + Cl ⇌ CC(C)(C)c1nc2ccc(S(C)(=O)=O)cc2[nH]1 + ClCl	reverse of the chlorination of the aromatic ring	1.128	1.088
C=CCC(C=O)[N+](=O)[O-] ⇌ C=CC=C(C=O)[N+](=O)[O-] + [H][H]	reverse of the hydrogenation of the C=C bond	1.069	0.723